Calculated positions (Å), relaxed molecules. Atoms in no particular order

atom x y z
H1 -3.957 0.571 0.599
H2 1.031 0.974 1.587
H3 -2.489 -1.503 1.165
O4 -1.896 1.174 -1.717
H5 -3.179 2.133 0.218
H6 3.421 0.259 0.966
H7 -0.057 1.540 0.319
C8 -2.357 0.476 -0.841
H9 0.671 1.536 -2.098
C10 -0.116 -1.630 2.052
H11 -0.868 -1.334 2.784
C12 1.706 1.527 -1.757
H13 0.841 -1.202 2.339
C14 -1.791 -1.683 0.346
H15 2.122 -1.146 -1.418
H16 2.323 1.064 -2.530
C17 0.984 1.477 0.622
H18 -2.352 0.932 1.234
C19 -3.014 1.072 0.377
C20 -2.300 -1.034 -0.933
H21 3.940 0.310 -0.723
C22 3.296 0.786 0.019
H23 0.451 -2.488 -0.610
N24 -0.500 -1.130 0.736
H25 3.635 1.814 0.152
H26 1.365 2.493 0.751
C27 0.495 -1.461 -0.233
H28 -1.734 -2.774 0.204
H29 -1.669 -1.288 -1.783
H30 -0.024 -2.725 2.070
H31 -3.310 -1.401 -1.139
C32 1.831 0.768 -0.430
H33 2.040 2.558 -1.629
C34 1.462 -0.669 -0.698

Bonds of each atom but hydrogen, with their lengths:
O4: C8 1.211
C8: O4 1.211, C19 1.507, C20 1.514
C10: H11 1.090, H13 1.087, N24 1.459, H30 1.099
C12: H9 1.090, H16 1.092, C32 1.534, H33 1.091
C14: H3 1.091, C20 1.522, N24 1.458, H28 1.102
C17: H2 1.089, H7 1.086, H26 1.093, C32 1.525
C19: H1 1.091, H5 1.085, C8 1.507, H18 1.092
C20: C8 1.514, C14 1.522, H29 1.089, H31 1.094
C22: H6 1.091, H21 1.092, H25 1.091, C32 1.532
N24: C10 1.459, C14 1.458, C27 1.428
C27: H23 1.095, N24 1.428, C34 1.334
C32: C12 1.534, C17 1.525, C22 1.532, C34 1.508
C34: H15 1.087, C27 1.334, C32 1.508

Double bonds: O4=C8, C27=C34

C27=C34 Z: N24 and C32 on the same side

SMILES: CC(=O)CCN(C)/C=C\C(C)(C)C

Atoms in the order of the SMILES: C19, C8, O4, C20, C14, N24, C10, C27, C34, C32, C17, C12, C22

atom x y z
H1 -2.442 0.261 -2.600
H2 -2.065 2.538 3.514
C3 1.535 2.766 2.564
C4 -0.633 -2.608 -2.474
H5 -1.008 0.797 -0.679
C6 1.077 0.369 1.052
C7 -1.704 -0.450 -2.258
C8 0.177 -2.300 -1.391
N9 -3.092 -2.228 -4.942
C10 -0.890 -0.153 -1.181
H11 -0.539 -3.557 -2.980
C12 2.019 0.500 2.158
H13 1.595 -1.621 0.700
C14 0.119 2.691 2.929
C15 0.069 -1.071 -0.733
H16 0.468 1.221 0.785
H17 1.623 3.019 1.503
H18 0.909 -3.020 -1.051
H19 2.003 3.571 3.126
C20 -2.415 -1.984 -4.034
N21 2.265 1.530 2.874
C22 -1.575 -1.680 -2.912
C23 -1.043 2.605 3.234
H24 2.584 -0.397 2.403
C25 0.963 -0.795 0.391

Bonds of each atom but hydrogen, with their lengths:
C3: C14 1.464, H17 1.094, H19 1.088, N21 1.469
C4: C8 1.387, H11 1.080, C22 1.393
C6: C12 1.459, H16 1.081, C25 1.343
C7: H1 1.080, C10 1.382, C22 1.399
C8: C4 1.387, C15 1.398, H18 1.082
N9: C20 1.159
C10: H5 1.081, C7 1.382, C15 1.401
C12: C6 1.459, N21 1.278, H24 1.088
C14: C3 1.464, C23 1.204
C15: C8 1.398, C10 1.401, C25 1.462
C20: N9 1.159, C22 1.434
N21: C3 1.469, C12 1.278
C22: C4 1.393, C7 1.399, C20 1.434
C23: H2 1.062, C14 1.204
C25: C6 1.343, H13 1.085, C15 1.462

Double bonds: C6=C25, C12=N21
Triple bonds: N9#C20, C14#C23
Aromatic bonds: C4:C8, C4:C22, C7:C10, C7:C22, C8:C15, C10:C15

N21=C12 Z: C3 and C6 on the same side
C6=C25 E: C12 and C15 on opposite sides

SMILES: C#CC/N=C\C=C\c1ccc(C#N)cc1

Atoms in the order of the SMILES: C23, C14, C3, N21, C12, C6, C25, C15, C10, C7, C22, C20, N9, C4, C8